**Calculated isomers (isolated molecules, 298.15 K, from a machine-learned potential, ±1 kJ/mol)**

C5H8O2Si

{"isomer": "O=C/C=C/[C@H]([SiH3])C=O", "enthalpy_above_the_lowest_of_these_kj_per_mol": 0.0}
{"isomer": "O=C/C=C\\[C@H]([SiH3])C=O", "enthalpy_above_the_lowest_of_these_kj_per_mol": 3.2}

C15H26N2O2

{"isomer": "CC(=O)[C@H]1CC[C@H](C[C@@H]2NC[C@@H]3CCC[C@@H]3N2)OC1", "enthalpy_above_the_lowest_of_these_kj_per_mol": 0.0}
{"isomer": "CC(=O)[C@H]1CC[C@H](C[C@H]2NC[C@H]3CCC[C@@H]3N2)OC1", "enthalpy_above_the_lowest_of_these_kj_per_mol": 14.9}

C14H18F2N4S

{"isomer": "FC(F)/C(=N/[C@]12CCCS[C@@H]1CCNC2)c1cccnn1", "enthalpy_above_the_lowest_of_these_kj_per_mol": 0.0}
{"isomer": "FC(F)/C(=N\\[C@]12CCCS[C@@H]1CCNC2)c1cccnn1", "enthalpy_above_the_lowest_of_these_kj_per_mol": 2.9}
{"isomer": "FC(F)/C(=N\\[C@]12CCCS[C@H]1CCNC2)c1cccnn1", "enthalpy_above_the_lowest_of_these_kj_per_mol": 6.6}
{"isomer": "FC(F)/C(=N/[C@]12CCCS[C@H]1CCNC2)c1cccnn1", "enthalpy_above_the_lowest_of_these_kj_per_mol": 18.0}

C8H14O4S

{"isomer": "CC(C)COC(=O)/C=C/S(C)(=O)=O", "enthalpy_above_the_lowest_of_these_kj_per_mol": 0.0}
{"isomer": "CC(C)COC(=O)/C=C\\S(C)(=O)=O", "enthalpy_above_the_lowest_of_these_kj_per_mol": 11.3}

C13H19FN4O4S

{"isomer": "CCO[C@](CF)(C(C)=O)[C@]12CC[C@@]1(Oc1nnno1)NCSC2", "enthalpy_above_the_lowest_of_these_kj_per_mol": 0.0}
{"isomer": "CCO[C@](CF)(C(C)=O)[C@@]12CC[C@]1(Oc1nnno1)NCSC2", "enthalpy_above_the_lowest_of_these_kj_per_mol": 5.7}
{"isomer": "CCO[C@](CF)(C(C)=O)[C@@]12CC[C@@]1(Oc1nnno1)NCSC2", "enthalpy_above_the_lowest_of_these_kj_per_mol": 59.0}
{"isomer": "CCO[C@](CF)(C(C)=O)[C@]12CC[C@]1(Oc1nnno1)NCSC2", "enthalpy_above_the_lowest_of_these_kj_per_mol": 62.5}

C8H12O4S

{"isomer": "C=C[C@H](OC/C=C\\[S@](C)=O)C(=O)O", "enthalpy_above_the_lowest_of_these_kj_per_mol": 0.0}
{"isomer": "C=C[C@H](OC/C=C/[S@@](C)=O)C(=O)O", "enthalpy_above_the_lowest_of_these_kj_per_mol": 1.3}
{"isomer": "C=C[C@H](OC/C=C\\[S@@](C)=O)C(=O)O", "enthalpy_above_the_lowest_of_these_kj_per_mol": 3.1}
{"isomer": "C=C[C@H](OC/C=C/[S@](C)=O)C(=O)O", "enthalpy_above_the_lowest_of_these_kj_per_mol": 3.5}

C9H15BO4

{"isomer": "C=C[C@H](C[C@@H](C=C)B(O)O)OC(C)=O", "enthalpy_above_the_lowest_of_these_kj_per_mol": 0.0}
{"isomer": "C=C[C@@H](C[C@@H](C=C)B(O)O)OC(C)=O", "enthalpy_above_the_lowest_of_these_kj_per_mol": 8.7}

C11H13NO2

{"isomer": "CC(=O)N[C@H](c1ccccc1)[C@H]1CO1", "enthalpy_above_the_lowest_of_these_kj_per_mol": 0.0}
{"isomer": "CC(=O)N[C@H](c1ccccc1)[C@@H]1CO1", "enthalpy_above_the_lowest_of_these_kj_per_mol": 4.9}